# Computed geometry of O=[N+]([O-])CC#COc1ccccc1, C9H7NO3 (isolated molecules, Å, at the energy minimum)

Rotational constants (GHz): 2.030, 0.370, 0.314

20
O=[N+]([O-])CC#COc1ccccc1
C -0.98 -1.33 -0.57
H -3.62 -2.17 1.11
O -1.77 -0.21 2.52
H 3.19 2.95 -0.67
C 2.48 1.46 -2.04
C 1.58 1.81 0.16
H 3.19 1.71 -2.82
C 0.66 0.78 -0.03
C -2.57 -2.12 1.39
C -1.71 -1.71 0.31
O -0.20 -0.94 -1.53
H -0.05 0.51 0.74
H -2.28 -3.08 1.82
H 1.56 -0.13 -3.18
C 2.49 2.15 -0.83
C 0.69 0.11 -1.24
O -3.29 -1.42 3.47
N -2.53 -1.15 2.56
C 1.58 0.43 -2.25
H 1.57 2.35 1.10